## Isomers, calculated (gas phase, 298.15 K)

### C11H9N3O2S (±0.7 kcal/mol)

| isomer | relative enthalpy (kcal/mol) |
| --- | --- |
| NC(=O)c1ncsc1C(=O)Nc1ccccc1 | 0.0 |
| Cc1csc(C(=O)Nc2nccnc2C=O)c1 | 32.8 |
| COC(=O)c1ccc(Sc2cnncn2)cc1 | 56.5 |
| CSc1nccc(-c2ccc([N+](=O)[O-])cc2)n1 | 88.3 |

### C12H17N5O4 (±0.9 kcal/mol)

| isomer | relative enthalpy (kcal/mol) |
| --- | --- |
| CC(=O)N[C@@H]1CCN[C@@H]1OCc1nnc(O)cc1/C=N\O | 0.0 |
| CCN(O)[C@@]1(NC(=O)[C@@H]2COc3nncnc32)CCCO1 | 10.2 |

### C4H8Cl2O2 (±0.4 kcal/mol)

| isomer | relative enthalpy (kcal/mol) |
| --- | --- |
| OC(O)(CCl)CCCl | 0.0 |
| O[C@H](CCl)[C@@H](O)CCl | 7.0 |
| COC(Cl)(CCl)OC | 22.1 |